Electron affinities of radicals, calculated (isolated molecules, 298.15 K, ±1.8 kJ/mol)

radical: anion; electron affinity (kJ/mol)
C=C([NH])C1CO1: C=C([NH-])C1CO1; 138.1